Conformers (calculated, gas phase, atoms numbered as in the SMILES, hydrogens last, ±0.004 eV)

CC[C@H]1CCCN[C@H]1NO:

conformer: shape | relative energy (eV)
1: C1-C2-C3-C4 179°; N7-C8-N9-O10 -69°; C8-N9-O10-H26 127°; C2 on C3 equatorial; N9 on C8 axial | 0.000
2: C1-C2-C3-C4 70°; N7-C8-N9-O10 -68°; C8-N9-O10-H26 126°; C2 on C3 equatorial; N9 on C8 axial | 0.006
3: C1-C2-C3-C4 178°; N7-C8-N9-O10 -50°; C8-N9-O10-H26 36°; C2 on C3 equatorial; N9 on C8 axial; hydrogen bond O10-H···N7 2.05 Å | 0.056
4: C1-C2-C3-C4 55°; N7-C8-N9-O10 173°; C8-N9-O10-H26 124°; C2 on C3 axial; N9 on C8 equatorial | 0.069
5: C1-C2-C3-C4 67°; N7-C8-N9-O10 -51°; C8-N9-O10-H26 36°; C2 on C3 equatorial; N9 on C8 axial; hydrogen bond O10-H···N7 2.05 Å | 0.084

CC[C@H]1CCCN[C@@H]1NO:

1: C1-C2-C3-C4 61°; N7-C8-N9-O10 54°; C8-N9-O10-H26 -37°; C2 on C3 equatorial; N9 on C8 equatorial; hydrogen bond O10-H···N7 2.09 Å | 0.000
2: C1-C2-C3-C4 59°; N7-C8-N9-O10 69°; C8-N9-O10-H26 -62°; C2 on C3 equatorial; N9 on C8 equatorial | 0.010
3: C1-C2-C3-C4 -69°; N7-C8-N9-O10 71°; C8-N9-O10-H26 -69°; C2 on C3 equatorial; N9 on C8 equatorial | 0.020
4: C1-C2-C3-C4 144°; N7-C8-N9-O10 -70°; C8-N9-O10-H26 124°; C2 on C3 equatorial; N9 on C8 equatorial | 0.105
5: C1-C2-C3-C4 61°; N7-C8-N9-O10 60°; C8-N9-O10-H26 125°; C2 on C3 equatorial; N9 on C8 equatorial | 0.119

CC(C)(C)[C@@H]1CC[C@H](Cc2ccccc2)CC1:

1: C1-C2-C5-C6 -72°; C7-C8-C9-C10 61°; C8-C9-C10-C11 73°; C2 on C5 axial; C9 on C8 equatorial | 0.000
2: C1-C2-C5-C6 -74°; C7-C8-C9-C10 -63°; C8-C9-C10-C11 -89°; C2 on C5 axial; C9 on C8 equatorial | 0.006
3: C1-C2-C5-C6 -167°; C7-C8-C9-C10 67°; C8-C9-C10-C11 -106° | 0.018
4: C1-C2-C5-C6 175°; C7-C8-C9-C10 59°; C8-C9-C10-C11 -102° | 0.039
5: C1-C2-C5-C6 175°; C7-C8-C9-C10 171°; C8-C9-C10-C11 109° | 0.040

CO[C@H](Sc1ccn[nH]1)S(C)(=O)=O:

1: C1-O2-C3-S4 -70°; O2-C3-S4-C5 -30°; C3-S4-C5-C6 119°; O2-C3-S10-C11 -49°; hydrogen bond N9-H···O12 1.98 Å | 0.000
2: C1-O2-C3-S4 -141°; O2-C3-S4-C5 149°; C3-S4-C5-C6 -117°; O2-C3-S10-C11 57°; hydrogen bond N9-H···O13 2.00 Å | 0.011
3: C1-O2-C3-S4 -75°; O2-C3-S4-C5 142°; C3-S4-C5-C6 -116°; O2-C3-S10-C11 -57°; hydrogen bond N9-H···O12 2.07 Å | 0.019
4: C1-O2-C3-S4 44°; O2-C3-S4-C5 136°; C3-S4-C5-C6 -115°; O2-C3-S10-C11 -56°; hydrogen bond N9-H···O12 2.06 Å | 0.037
5: C1-O2-C3-S4 -138°; O2-C3-S4-C5 -71°; C3-S4-C5-C6 92°; O2-C3-S10-C11 38° | 0.063

NCC1(C(=O)S(=O)(=O)[C@H]2CNC[C@H](O)C2)COC1:

1: H19-N1-C2-C3 151°; N1-C2-C3-C4 59°; C2-C3-C4-O5 -135°; C3-C4-S6-O7 50°; C4-S6-C9-C10 79°; S6 on C9 axial; O14 on C13 equatorial; hydrogen bond N11-H···O8 2.30 Å | 0.000
2: H19-N1-C2-C3 -60°; N1-C2-C3-C4 62°; C2-C3-C4-O5 -81°; C3-C4-S6-O7 -44°; C4-S6-C9-C10 164°; S6 on C9 equatorial; O14 on C13 axial | 0.084
3: H19-N1-C2-C3 -70°; N1-C2-C3-C4 63°; C2-C3-C4-O5 66°; C3-C4-S6-O7 -82°; C4-S6-C9-C10 -59°; S6 on C9 equatorial; O14 on C13 axial | 0.095
4: H19-N1-C2-C3 -90°; N1-C2-C3-C4 59°; C2-C3-C4-O5 -139°; C3-C4-S6-O7 55°; C4-S6-C9-C10 71°; S6 on C9 axial; O14 on C13 equatorial; hydrogen bond N1-H···O8 2.26 Å | 0.141
5: H19-N1-C2-C3 60°; N1-C2-C3-C4 49°; C2-C3-C4-O5 -106°; C3-C4-S6-O7 -24°; C4-S6-C9-C10 -75°; S6 on C9 axial; O14 on C13 equatorial; hydrogen bond N11-H···O5 2.24 Å | 0.154

Cc1ccc(C[C@H](C(=O)O)[C@H]2CO2)cc1:

1: C4-C5-C6-C7 -82°; C5-C6-C7-C8 -64°; C6-C7-C8-O9 -53°; C7-C8-O10-H24 179°; C6-C7-C11-C12 -143° | 0.000
2: C4-C5-C6-C7 88°; C5-C6-C7-C8 62°; C6-C7-C8-O9 -120°; C7-C8-O10-H24 180°; C6-C7-C11-C12 -133° | 0.006
3: C4-C5-C6-C7 -81°; C5-C6-C7-C8 77°; C6-C7-C8-O9 22°; C7-C8-O10-H24 8°; C6-C7-C11-C12 94°; hydrogen bond O10-H···O13 1.74 Å | 0.027
4: C4-C5-C6-C7 -78°; C5-C6-C7-C8 -60°; C6-C7-C8-O9 129°; C7-C8-O10-H24 -179°; C6-C7-C11-C12 -145° | 0.038